Bonds broken and formed, calculated (gas phase, 298.15 K, bond dissociation enthalpies in kcal/mol, ±0.5 kcal/mol)

CCC(C)C(=O)OO + Cl → CC(Cl)C(=O)OO + CC; broken C-C in CCC(C)C(=O)OO 82.4, Cl-H in Cl 103.0; formed C-Cl in CC(Cl)C(=O)OO 73.3, C-H in CC 101.0; ΔH 185.4 - 174.3 = 11.1 kcal/mol